**Calculated geometry of O=C(O)[C@@H]1N[C@]2(F)C[C@@H](Br)O[C@@H](F)[C@@H]2CC[C@@H]1F, C10H13BrF3NO3 (gas phase, Å, at the energy minimum)**

Rotational constants (GHz): 0.569, 0.184, 0.169

31
O=C(O)[C@@H]1N[C@]2(F)C[C@@H](Br)O[C@@H](F)[C@@H]2CC[C@@H]1F
C -0.595 0.556 0.775
C -2.025 -2.316 -0.881
C -0.804 -1.624 -0.306
H -0.699 -2.002 0.719
H -2.085 1.995 0.168
Br -0.814 4.684 -0.145
F 0.286 -1.602 -2.394
H 0.522 -3.109 -1.100
H 1.156 -0.164 1.772
O -3.038 -1.758 -1.204
O 1.145 2.876 0.436
H 2.518 -1.688 -1.228
H -1.236 2.389 1.666
H 1.329 0.579 -1.185
F -1.140 0.031 1.974
C -0.152 2.852 -0.111
N -1.040 -0.195 -0.336
H -2.015 -0.022 -0.541
H 1.956 -1.945 0.413
C 1.441 1.889 1.364
C 1.725 -1.432 -0.524
H 2.750 0.401 -0.179
C 0.448 -2.022 -1.078
H 2.523 1.907 1.472
H -0.090 2.571 -1.159
H -2.666 -4.008 -1.333
C 1.714 0.076 -0.299
O -1.850 -3.644 -0.967
C -1.116 1.986 0.665
C 0.939 0.517 0.947
F 0.913 2.222 2.598